Snowman cut from diamond, C32H36, heated, 1.5 ps at each temperature, computed:

temperature (K),bonds left from before heating,pieces,outcome
300,100%,1,holds its shape
700,100%,1,holds its shape
1100,100%,1,holds its shape
1600,100%,1,holds its shape
2200,100%,1,holds its shape